**Heats of reaction (calculated, gas phase, 298.15 K, machine-learned potential, ±0.7 kcal/mol)**

reaction	type	heat of reaction (kcal/mol)	ΔG (kcal/mol)
CN(C)C(=O)C=CC(O)[Si](C)(C)C + hydrogen chloride, Cl -> CN(C)C(=O)C(Cl)CC(O)[Si](C)(C)C	addition of hydrogen chloride to the C=C bond	-10.0	0.0
CN(C)C(=O)C=CC(O)[Si](C)(C)C + chlorine, ClCl -> CN(CCl)C(=O)C=CC(O)[Si](C)(C)C + hydrogen chloride, Cl	chlorination of a saturated carbon	-29.6	-29.2
CN(C)C(=O)C=CC(O)[Si](C)(C)C + hydrogen, [H][H] -> CN(C)C(=O)CCC(O)[Si](C)(C)C	hydrogenation of the C=C bond	-27.0	-18.3
CN(C)C(=O)C=CC(O)[Si](C)(C)C + water, O -> CN(C)C(=O)CC(O)C(O)[Si](C)(C)C	addition of water to the C=C bond	-12.7	-1.6
CN(C)C(=O)C=CC(O)[Si](C)(C)C + hydrogen bromide, Br -> CN(C)C(=O)C(Br)CC(O)[Si](C)(C)C	addition of hydrogen bromide to the C=C bond	-13.5	-2.8
CN(C)C(=O)C=CC(O)[Si](C)(C)C -> CN(C)C(=O)C=CC(=O)[Si](C)(C)C + hydrogen, [H][H]	loss of hydrogen from the alcohol	20.8	10.2
CN(C)C(=O)C=CC(O)[Si](C)(C)C + water, O -> CN(C)C(=O)C(O)CC(O)[Si](C)(C)C	addition of water to the C=C bond	-10.7	1.2
CN(C)C(=O)C=CC(O)[Si](C)(C)C + hydrogen chloride, Cl -> CN(C)C(=O)CC(Cl)C(O)[Si](C)(C)C	addition of hydrogen chloride to the C=C bond	-13.3	-2.3
N#Cc1ccc(S)s1 + chlorine, ClCl -> N#Cc1cc(Cl)c(S)s1 + hydrogen chloride, Cl	chlorination of the aromatic ring	-26.5	-26.4
N#Cc1ccc(S)s1 + water, O -> NC(=O)c1ccc(S)s1	addition of water to the C≡N bond	-19.4	-8.2
N#Cc1ccc(S)s1 + methane, C -> hydrogen cyanide, C#N + Cc1ccc(S)s1	exchange of groups with methane	6.5	5.8
N#Cc1ccc(S)s1 + nitric acid, O[N+](=O)[O-] -> N#Cc1sc(S)cc1[N+](=O)[O-] + water, O	nitration of the aromatic ring with nitric acid	-22.8	-21.6
N#Cc1ccc(S)s1 + chlorine, ClCl -> N#Cc1sc(S)cc1Cl + hydrogen chloride, Cl	chlorination of the aromatic ring	-26.1	-25.8
N#Cc1ccc(S)s1 + nitric acid, O[N+](=O)[O-] -> N#Cc1cc([N+](=O)[O-])c(S)s1 + water, O	nitration of the aromatic ring with nitric acid	-26.3	-24.3